**Geometry (computed, isolated molecules, Å, at the energy minimum)**

11
C3H4BrFO2
C 1.788 0.438 0.242
C -1.744 -0.235 -0.506
C 0.474 -0.303 0.180
Br -2.753 0.175 1.097
H 2.015 0.619 1.292
H 2.557 -0.202 -0.185
F 1.764 1.631 -0.429
H -1.661 -1.314 -0.553
H -2.285 0.194 -1.337
O -0.481 0.381 -0.479
O 0.327 -1.383 0.678

Structure: O=C(CF)OCBr

18
C3H6BN3O4S
N -2.631 -0.362 1.755
B 1.992 1.038 -1.037
N 1.628 -0.003 -0.091
O 1.534 1.083 -2.308
H -1.680 1.094 -0.859
O 0.307 -1.279 -1.704
C -1.782 0.454 0.000
N -2.816 0.587 0.816
S 0.528 -1.179 -0.292
O 0.933 -2.307 0.476
H 1.016 0.298 -2.524
C -0.932 -0.589 0.428
H -3.311 -0.459 2.486
H 3.085 2.620 -1.218
H -1.223 -1.900 2.214
H 2.033 0.015 0.833
C -1.519 -1.094 1.568
O 2.837 1.983 -0.545

Structure: O=S(=O)(NB(O)O)c1cn[nH]c1

22
C7H10O5
H -0.773 -0.406 -2.159
C 0.091 1.545 -0.419
H 2.073 0.986 0.100
H -1.161 -2.931 1.300
C 1.200 1.410 0.590
H 0.518 -3.453 1.518
C -1.186 0.409 -2.747
H -0.591 -3.428 2.918
O -0.091 2.319 -3.701
C 0.748 0.563 1.764
H -1.372 0.101 -3.771
O 0.048 -1.606 2.344
C 0.404 -0.833 1.314
H 1.519 0.503 2.530
H -0.140 0.989 2.231
C -0.251 1.578 -2.785
H 1.461 2.414 0.926
O -1.080 1.543 -0.156
O 0.438 -1.214 0.169
C -0.320 -2.945 1.987
O 0.585 1.737 -1.668
H -2.120 0.720 -2.285

Structure: COC(=O)CCC(=O)OC(C)=O